Calculated positions (bohr), displacements from the relaxed shape (bohr), forces (hartree/bohr, ±0.00018) and work on the way back, half of force times distance (hartree), distorted molecules. Atoms in the order of the SMILES, hydrogens last

# CC/C=C\OS(C)(=O)=O

C1: at (-2.514, 1.286, 4.080); moved by (-0.389, -0.200, -0.181); force (0.1702, 0.0516, 0.1320); work (0.0502)
C2: at (-3.051, -0.571, 2.233); moved by (0.008, -0.322, 0.080); force (-0.0538, 0.2767, -0.0624); work (0.0473)
C3: at (-2.976, 1.011, -0.290); moved by (-0.086, 0.010, 0.085); force (0.1169, -0.1113, -0.0460); work (0.0075)
C4: at (-1.299, 0.133, -2.235); moved by (0.172, -0.114, 0.066); force (-0.1310, 0.1539, 0.0093); work (0.0197)
O5: at (0.026, -1.835, -2.159); moved by (0.074, 0.134, -0.052); force (0.0489, -0.0912, 0.0039); work (0.0044)
S6: at (2.749, -1.833, -3.384); moved by (0.075, 0.157, 0.012); force (0.0135, -0.1363, -0.0847); work (0.0107)
C7: at (4.396, -0.420, -1.258); moved by (-0.073, -0.110, -0.099); force (-0.0180, 0.0444, 0.1467); work (0.0090)
O8: at (2.867, -0.219, -5.653); moved by (0.293, 0.342, 0.019); force (-0.0106, -0.0415, 0.0390); work (0.0083)
O9: at (3.492, -4.779, -3.248); moved by (0.071, -0.218, 0.140); force (-0.0336, 0.1303, -0.0171); work (0.0166)
H10: at (-1.993, 0.546, 6.156); moved by (0.323, -0.034, 0.058); force (-0.0382, 0.0076, -0.0357); work (0.0073)
H11: at (-0.132, 1.710, 4.058); moved by (0.010, -0.258, 0.071); force (-0.0507, -0.0028, -0.0145); work (0.0004)
H12: at (-3.045, 3.268, 4.238); moved by (0.153, 0.026, -0.063); force (-0.0205, -0.0100, -0.0096); work (0.0014)
H13: at (-4.691, -0.358, 2.416); moved by (0.333, 0.401, -0.098); force (-0.2624, -0.0514, 0.0241); work (0.0552)
H14: at (-1.818, -1.553, 2.037); moved by (0.159, 0.445, -0.095); force (0.2343, -0.2473, -0.0304); work (0.0350)
H15: at (-3.839, 2.460, -1.141); moved by (0.172, -0.224, -0.444); force (-0.0500, 0.0598, -0.0033); work (0.0103)
H16: at (-1.491, 1.324, -4.092); moved by (-0.133, 0.160, 0.027); force (0.0141, -0.0302, 0.0319); work (0.0029)
H17: at (4.245, -1.774, 0.885); moved by (-0.216, -0.413, 0.283); force (0.0081, 0.0471, -0.0709); work (0.0206)
H18: at (6.206, -0.284, -1.959); moved by (-0.166, -0.119, -0.044); force (0.0445, 0.0016, -0.0078); work (0.0036)
H19: at (3.575, 1.681, -0.943); moved by (-0.072, 0.124, -0.020); force (0.0180, -0.0509, -0.0045); work (0.0038)

Sum of the work: 0.3142 hartree. Energy above the relaxed shape: 0.3354 hartree

# CC(=O)O/C(O)=C\C(=O)CC#N

C1: at (-4.706, 0.558, -1.554); moved by (0.000, 0.000, 0.000); force (-0.0004, -0.0001, 0.0001); work (0.0000)
C2: at (-2.578, 2.299, -0.965); moved by (0.000, 0.000, 0.000); force (0.0014, 0.0006, 0.0004); work (0.0000)
O3: at (-2.751, 4.525, -0.511); moved by (0.000, 0.000, 0.000); force (-0.0004, -0.0008, -0.0002); work (0.0000)
O4: at (-0.328, 1.027, -0.981); moved by (0.000, 0.000, 0.000); force (-0.0018, 0.0000, -0.0007); work (0.0000)
C5: at (1.894, 2.168, -0.249); moved by (0.000, 0.000, 0.000); force (0.0036, -0.0014, 0.0016); work (0.0000)
O6: at (2.122, 4.631, -0.626); moved by (0.000, 0.000, 0.000); force (-0.0007, 0.0022, -0.0007); work (0.0000)
C7: at (3.812, 0.773, 0.664); moved by (0.000, 0.000, 0.000); force (-0.0090, 0.0127, -0.0046); work (0.0000)
C8: at (3.944, -1.943, 1.078); moved by (0.000, 0.000, 0.000); force (-0.1509, 0.0726, -0.0564); work (0.0000)
O9: at (5.738, -2.836, 1.753); moved by (-0.155, 0.078, -0.059); force (0.1694, -0.0842, 0.0637); work (0.0183)
C10: at (1.674, -3.680, 0.584); moved by (0.000, 0.000, 0.000); force (-0.0110, -0.0006, -0.0025); work (0.0000)
C11: at (-0.475, -3.158, 2.230); moved by (0.000, 0.000, 0.000); force (-0.0001, -0.0009, -0.0012); work (0.0000)
N12: at (-2.196, -2.727, 3.505); moved by (0.000, 0.000, 0.000); force (0.0000, 0.0002, 0.0005); work (0.0000)
H13: at (-6.403, 1.654, -1.883); moved by (0.000, 0.000, 0.000); force (0.0000, 0.0000, -0.0001); work (0.0000)
H14: at (-4.969, -0.699, 0.056); moved by (0.000, 0.000, 0.000); force (0.0000, 0.0000, 0.0001); work (0.0000)
H15: at (-4.246, -0.592, -3.193); moved by (0.000, 0.000, 0.000); force (0.0000, 0.0000, -0.0002); work (0.0000)
H16: at (0.431, 5.365, -0.636); moved by (0.000, 0.000, 0.000); force (0.0003, 0.0000, 0.0000); work (0.0000)
H17: at (5.510, 1.800, 1.135); moved by (0.000, 0.000, 0.000); force (-0.0001, -0.0003, 0.0001); work (0.0000)
H18: at (1.048, -3.490, -1.367); moved by (0.000, 0.000, 0.000); force (-0.0006, -0.0002, -0.0004); work (0.0000)
H19: at (2.327, -5.601, 0.903); moved by (0.000, 0.000, 0.000); force (0.0003, 0.0001, 0.0002); work (0.0000)

Sum of the work: 0.0183 hartree. Energy above the relaxed shape: 0.0164 hartree

# C[S@@](=O)[C@H]1O[C@@H]1C=O

C1: at (-2.117, -0.870, -3.991); moved by (0.000, 0.000, 0.000); force (-0.0002, 0.0001, 0.0012); work (0.0000)
S2: at (0.401, 1.082, -2.825); moved by (0.000, 0.000, 0.000); force (0.0007, 0.0016, -0.0017); work (0.0000)
O3: at (-0.440, 3.738, -3.041); moved by (0.000, 0.000, 0.000); force (0.0003, -0.0007, 0.0002); work (0.0000)
C4: at (-0.116, 0.222, 0.432); moved by (0.000, 0.000, 0.000); force (-0.0005, 0.0005, 0.0049); work (0.0000)
O5: at (0.594, -2.256, 1.095); moved by (0.000, 0.000, 0.000); force (0.0026, 0.0053, 0.0116); work (0.0000)
C6: at (2.096, -0.196, 2.050); moved by (0.000, 0.000, 0.000); force (0.0377, 0.0016, -0.0578); work (0.0000)
C7: at (2.188, 0.354, 4.661); moved by (0.369, 0.118, -0.157); force (-0.2397, -0.1023, -0.0336); work (0.0476)
O8: at (3.460, 1.153, 6.097); moved by (0.000, 0.000, 0.000); force (0.1605, 0.0877, 0.1151); work (0.0000)
H9: at (-2.166, -0.627, -6.030); moved by (0.000, 0.000, 0.000); force (0.0003, 0.0001, -0.0001); work (0.0000)
H10: at (-1.720, -2.829, -3.507); moved by (0.000, 0.000, 0.000); force (-0.0001, -0.0001, -0.0001); work (0.0000)
H11: at (-3.884, -0.226, -3.157); moved by (0.000, 0.000, 0.000); force (0.0002, -0.0002, -0.0001); work (0.0000)
H12: at (-1.882, 0.943, 1.198); moved by (0.000, 0.000, 0.000); force (0.0006, -0.0004, 0.0013); work (0.0000)
H13: at (3.975, -0.021, 1.258); moved by (0.000, 0.000, 0.000); force (0.0005, -0.0031, -0.0147); work (0.0000)
H14: at (-0.020, -0.352, 5.605); moved by (0.000, 0.000, 0.000); force (0.0372, 0.0098, -0.0263); work (0.0000)

Sum of the work: 0.0476 hartree. Energy above the relaxed shape: 0.0530 hartree

# CC(=O)/C=C\C=C/N

C1: at (2.137, 0.095, -5.892); moved by (0.000, 0.000, 0.000); force (-0.0001, -0.0001, 0.0001); work (0.0000)
C2: at (0.554, -0.346, -3.558); moved by (0.000, 0.000, 0.000); force (-0.0002, -0.0003, 0.0003); work (0.0000)
O3: at (-1.409, -1.549, -3.667); moved by (0.000, 0.000, 0.000); force (0.0005, 0.0003, -0.0001); work (0.0000)
C4: at (1.560, 0.766, -1.208); moved by (0.000, 0.000, 0.000); force (-0.0005, -0.0001, -0.0002); work (0.0000)
C5: at (0.532, 0.541, 1.124); moved by (0.000, 0.000, 0.000); force (0.0002, -0.0002, 0.0001); work (0.0000)
C6: at (-1.711, -0.817, 1.830); moved by (0.000, 0.000, 0.000); force (0.0017, 0.0012, 0.0000); work (0.0000)
C7: at (-2.596, -0.921, 4.227); moved by (0.000, 0.000, 0.000); force (0.0594, 0.0388, -0.0139); work (0.0000)
N8: at (-1.534, 0.138, 6.353); moved by (0.000, 0.000, 0.000); force (0.0013, 0.0013, 0.0002); work (0.0000)
H9: at (4.023, -0.690, -5.620); moved by (0.000, 0.000, 0.000); force (0.0000, 0.0000, 0.0000); work (0.0000)
H10: at (1.241, -0.786, -7.512); moved by (0.000, 0.000, 0.000); force (0.0000, 0.0000, -0.0001); work (0.0000)
H11: at (2.358, 2.116, -6.224); moved by (0.000, 0.000, 0.000); force (0.0000, 0.0001, 0.0000); work (0.0000)
H12: at (3.287, 1.844, -1.401); moved by (0.000, 0.000, 0.000); force (0.0003, 0.0001, 0.0001); work (0.0000)
H13: at (1.566, 1.481, 2.629); moved by (0.000, 0.000, 0.000); force (-0.0003, -0.0001, -0.0003); work (0.0000)
H14: at (-2.732, -1.814, 0.382); moved by (0.000, 0.000, 0.000); force (-0.0003, -0.0002, 0.0000); work (0.0000)
H15: at (-4.142, -1.933, 4.578); moved by (0.134, 0.088, -0.030); force (-0.0621, -0.0406, 0.0139); work (0.0062)
H16: at (-2.700, 0.406, 7.824); moved by (0.000, 0.000, 0.000); force (0.0001, -0.0001, -0.0003); work (0.0000)
H17: at (-0.298, 1.557, 6.107); moved by (0.000, 0.000, 0.000); force (0.0000, -0.0001, 0.0003); work (0.0000)

Sum of the work: 0.0062 hartree. Energy above the relaxed shape: 0.0057 hartree

# C=C[C@@H](CF)C[C@H](C=C)C(=O)O

C1: at (-5.444, -1.070, 1.019); moved by (-0.087, 0.009, 0.109); force (0.0480, -0.0479, -0.0311); work (0.0040)
C2: at (-3.093, -2.287, 0.807); moved by (0.061, 0.011, -0.061); force (-0.0523, 0.0260, 0.0104); work (0.0018)
C3: at (-0.697, -1.269, 2.020); moved by (0.093, 0.094, -0.103); force (-0.0502, -0.0398, 0.0408); work (0.0063)
C4: at (0.137, -3.329, 4.108); moved by (-0.028, -0.058, 0.072); force (0.0410, 0.0604, -0.0414); work (0.0038)
F5: at (0.748, -5.459, 2.848); moved by (-0.039, 0.067, 0.016); force (0.0037, -0.0288, -0.0065); work (0.0011)
C6: at (1.187, -0.657, 0.088); moved by (-0.104, 0.114, -0.110); force (0.0619, -0.0482, 0.0524); work (0.0088)
C7: at (0.607, 1.302, -1.628); moved by (0.037, 0.025, 0.050); force (-0.0852, 0.0090, -0.0685); work (0.0032)
C8: at (2.367, 1.691, -3.741); moved by (-0.100, 0.001, 0.031); force (0.0883, -0.0298, -0.0301); work (0.0049)
C9: at (4.732, 0.459, -4.108); moved by (0.023, -0.107, -0.162); force (-0.1102, -0.0011, 0.1082); work (0.0100)
C10: at (0.127, 3.790, -0.316); moved by (-0.048, -0.003, 0.051); force (0.0440, -0.0399, 0.0176); work (0.0005)
O11: at (1.040, 4.289, 1.670); moved by (0.148, -0.048, -0.051); force (0.0115, 0.0055, 0.0444); work (0.0004)
O12: at (-1.013, 5.362, -1.671); moved by (0.064, -0.076, 0.187); force (-0.0632, 0.0860, -0.0543); work (0.0104)
H13: at (-7.108, -1.813, -0.044); moved by (-0.100, 0.019, -0.021); force (0.0156, 0.0087, 0.0162); work (0.0009)
H14: at (-5.488, 0.711, 1.944); moved by (0.074, 0.004, 0.057); force (-0.0067, 0.0118, 0.0074); work (0.0000)
H15: at (-2.958, -4.088, -0.189); moved by (0.044, -0.004, -0.062); force (-0.0004, 0.0049, 0.0004); work (0.0000)
H16: at (-1.263, 0.300, 3.162); moved by (-0.036, -0.052, -0.026); force (-0.0006, 0.0174, 0.0050); work (0.0005)
H17: at (-1.345, -3.639, 5.384); moved by (-0.069, 0.064, -0.056); force (-0.0204, -0.0059, 0.0181); work (0.0000)
H18: at (1.914, -2.624, 5.046); moved by (0.047, -0.039, 0.075); force (-0.0194, -0.0066, -0.0036); work (0.0005)
H19: at (2.871, -0.061, 1.177); moved by (-0.121, 0.137, -0.035); force (0.0009, -0.0047, -0.0065); work (0.0003)
H20: at (1.638, -2.498, -0.744); moved by (-0.101, -0.008, 0.103); force (0.0041, 0.0081, -0.0110); work (0.0008)
H21: at (-1.382, 0.708, -2.670); moved by (-0.144, -0.103, -0.105); force (0.0417, 0.0185, 0.0241); work (0.0052)
H22: at (1.892, 3.036, -5.171); moved by (-0.009, -0.004, 0.033); force (-0.0082, 0.0085, -0.0038); work (0.0000)
H23: at (5.985, 0.946, -5.424); moved by (0.034, -0.029, 0.090); force (0.0435, 0.0163, -0.0551); work (0.0020)
H24: at (5.276, -0.824, -2.488); moved by (-0.089, -0.039, 0.075); force (-0.0003, 0.0126, -0.0280); work (0.0013)
H25: at (-1.275, 7.104, -0.932); moved by (-0.094, 0.104, -0.010); force (0.0129, -0.0408, -0.0053); work (0.0027)

Sum of the work: 0.0694 hartree. Energy above the relaxed shape: 0.0698 hartree

# OB(O)c1ccc([C@@H]2CO2)[nH]1

O1: at (-3.875, 4.133, -0.892); moved by (-0.018, -0.061, -0.033); force (-0.0151, 0.1555, -0.0859); work (0.0032)
B2: at (-4.357, 2.387, 0.598); moved by (-0.083, 0.209, -0.123); force (0.1089, -0.0896, 0.0170); work (0.0149)
O3: at (-6.150, 1.932, 2.016); moved by (0.235, 0.061, -0.157); force (-0.2146, 0.0274, 0.1014); work (0.0323)
C4: at (-2.137, 0.402, 1.022); moved by (0.057, 0.246, 0.199); force (0.0093, -0.0220, -0.0445); work (0.0069)
C5: at (-2.239, -1.997, 2.081); moved by (-0.247, 0.085, -0.085); force (0.1179, -0.0192, -0.0207); work (0.0145)
C6: at (0.357, -3.392, 1.544); moved by (0.041, -0.140, 0.045); force (0.0003, 0.0758, -0.0457); work (0.0063)
C7: at (1.758, -1.543, -0.348); moved by (0.274, 0.147, -0.111); force (-0.1372, -0.0412, 0.0892); work (0.0268)
C8: at (4.077, -1.945, -1.670); moved by (0.142, -0.042, -0.144); force (-0.0358, 0.1727, 0.0256); work (0.0080)
C9: at (5.894, 0.195, -1.410); moved by (0.100, 0.042, 0.055); force (-0.0627, 0.0060, -0.0143); work (0.0034)
O10: at (4.377, -0.208, -3.672); moved by (0.111, 0.056, -0.015); force (0.0166, -0.0115, -0.0143); work (-0.0007)
N11: at (0.004, 0.484, -0.595); moved by (0.034, 0.136, 0.016); force (0.0553, 0.0226, -0.0426); work (-0.0021)
H12: at (-5.122, 5.606, -0.745); moved by (0.051, 0.171, 0.159); force (0.0334, -0.0380, -0.0104); work (0.0032)
H13: at (-7.965, 3.126, 2.135); moved by (-0.348, -0.061, 0.107); force (0.0898, -0.0531, -0.0115); work (0.0146)
H14: at (-3.242, -2.732, 3.577); moved by (0.137, 0.047, 0.097); force (-0.0334, -0.0069, 0.0244); work (0.0013)
H15: at (1.268, -5.141, 2.431); moved by (0.211, -0.128, 0.234); force (-0.0213, 0.0293, -0.0165); work (0.0061)
H16: at (4.518, -3.662, -1.521); moved by (-0.109, 0.147, 0.282); force (0.0525, -0.1387, -0.0140); work (0.0150)
H17: at (5.477, 1.980, -0.543); moved by (0.135, 0.134, -0.133); force (-0.0099, -0.0014, 0.0125); work (0.0016)
H18: at (7.738, -0.080, -1.687); moved by (-0.041, 0.192, 0.022); force (0.0715, -0.0164, -0.0124); work (0.0032)
H19: at (0.480, 1.948, -2.151); moved by (0.175, 0.254, -0.240); force (-0.0256, -0.0512, 0.0626); work (0.0163)

Sum of the work: 0.1747 hartree. Energy above the relaxed shape: 0.1840 hartree